**Computed tautomers (isolated molecules, 298.15 K, ±2 kJ/mol)**

tautomer A: tautomer B, ΔH (A to B) (kJ/mol), ΔG (A to B) (kJ/mol)
- CC(=O)c1cccc(C(N)=O)c1[N+](=O)[O-]: C=C(O)c1cccc(C(N)=O)c1[N+](=O)[O-], 44, 45
- CC(=O)c1cccc(C(N)=O)c1[N+](=O)[O-]: C=C(O)c1cccc(C(=N)O)c1[N+](=O)[O-], 95, 96
- CC(=O)c1cccc(C(N)=O)c1[N+](=O)[O-]: CC(=O)c1cccc(C(=N)O)c1[N+](=O)[O-], 51, 50
- CC(=O)c1cccc(C)c1C: C=C(O)c1cccc(C)c1C, 47, 48
- CC(=O)c1cccc(C)c1S: CC(=O)C1C=CC=C(C)C1=S, 111, 108
- CC(=O)c1cccc(C)c1S: C=C(O)C1=CCC=C(C)C1=S, 143, 143
- CC(=O)c1cccc(C)c1S: CC1=CC=CC(=C(C)O)C1=S, 28, 30
- CC(=O)c1cccc(C)c1S: C=C(O)C1=CC=CC(C)C1=S, 162, 162